Deprotonation enthalpies of O=C1CCCN1S (computed, isolated molecules, 298.15 K, from a machine-learned potential, ±0.4 kcal/mol)

ion formed,atom,deprotonation enthalpy (kcal/mol)
O=C1CCCN1[S-],S,341.3
O=C1[CH-]CCN1S,C,367.5